Conformers of NCc1ccc(O[N+](=O)[O-])cc1, computed (gas phase, atoms numbered as in the SMILES, hydrogens last, from a machine-learned potential, ±0.4 kJ/mol):

conformer	shape	ΔE (kJ/mol)
1	H13-N1-C2-C3 67°; N1-C2-C3-C4 -142°; C5-C6-O7-N8 94°; C6-O7-N8-O9 -179°	0.0
2	H13-N1-C2-C3 -69°; N1-C2-C3-C4 -37°; C5-C6-O7-N8 -93°; C6-O7-N8-O9 -1°	0.2
3	H13-N1-C2-C3 -57°; N1-C2-C3-C4 -89°; C5-C6-O7-N8 92°; C6-O7-N8-O9 179°	1.6
4	H13-N1-C2-C3 -59°; N1-C2-C3-C4 -89°; C5-C6-O7-N8 -92°; C6-O7-N8-O9 0°	1.8